Bond strengths (calculated, gas phase, 298.15 K, some bonds left out, machine-learned potential, ±0.02 eV)

**FC(F)(F)N1CCNC1**

bond	radicals formed	bond dissociation enthalpy (eV)
C-F	fluorine atom, [F] + F[C](F)N1CCNC1	5.424
C-H	FC(F)(F)N1[CH]CNC1 + hydrogen atom, [H]	4.115
C-H	FC(F)(F)N1C[CH]NC1 + hydrogen atom, [H]	4.108
C-N	F[C](F)F + C1CNC[N]1	4.063
N-H	FC(F)(F)N1CC[N]C1 + hydrogen atom, [H]	4.048
C-H	FC(F)(F)N1[CH]NCC1 + hydrogen atom, [H]	4.041

**FC(F)(F)N1CCOC1**

bond	radicals formed	bond dissociation enthalpy (eV)
C-F	fluorine atom, [F] + F[C](F)N1CCOC1	5.414
C-H	FC(F)(F)N1[CH]COC1 + hydrogen atom, [H]	4.171
C-H	FC(F)(F)N1C[CH]OC1 + hydrogen atom, [H]	4.124
C-H	FC(F)(F)N1[CH]OCC1 + hydrogen atom, [H]	4.081
C-N	F[C](F)F + C1COC[N]1	3.971

**FC(F)(F)OC1COC1**

bond	radicals formed	bond dissociation enthalpy (eV)
C-F	fluorine atom, [F] + F[C](F)OC1COC1	5.551
C-O	F[C](F)F + [O]C1COC1	4.491
C-H	FC(F)(F)O[C]1COC1 + hydrogen atom, [H]	4.403
C-O	[O]C(F)(F)F + [CH]1COC1	4.384
C-H	FC(F)(F)OC1[CH]OC1 + hydrogen atom, [H]	4.144

**FC(F)(F)c1ccsn1**

bond	radicals formed	bond dissociation enthalpy (eV)
C-H	FC(F)(F)c1[c]csn1 + hydrogen atom, [H]	5.120
C-H	FC(F)(F)c1c[c]sn1 + hydrogen atom, [H]	5.111
C-C	F[C](F)F + [c]1ccsn1	4.608

**FC(F)(F)c1cnns1**

bond	radicals formed	bond dissociation enthalpy (eV)
C-H	FC(F)(F)c1[c]nns1 + hydrogen atom, [H]	5.123
C-F	fluorine atom, [F] + F[C](F)c1cnns1	5.031
C-C	F[C](F)F + [c]1cnns1	4.811

**FC(F)(F)c1cnsn1**

bond	radicals formed	bond dissociation enthalpy (eV)
C-F	fluorine atom, [F] + F[C](F)c1cnsn1	5.161
C-H	FC(F)(F)c1[c]nsn1 + hydrogen atom, [H]	4.986
C-C	F[C](F)F + [c]1cnsn1	4.652

**FC(F)(F)c1conn1**

bond	radicals formed	bond dissociation enthalpy (eV)
C-F	fluorine atom, [F] + F[C](F)c1conn1	5.449
C-C	F[C](F)F + [c]1conn1	5.001

**FC(F)(F)c1csnn1**

bond	radicals formed	bond dissociation enthalpy (eV)
C-F	fluorine atom, [F] + F[C](F)c1csnn1	5.483
C-H	FC(F)(F)c1[c]snn1 + hydrogen atom, [H]	5.210
C-C	F[C](F)F + [c]1csnn1	4.806